Proton affinities of N#CCc1cc(CO)on1 (calculated, gas phase, 298.15 K, ±2 kJ/mol)

| ion formed | atom | proton affinity (kJ/mol) |
| --- | --- | --- |
| N#CCc1cc(CO)o[nH+]1 | N | 855 |
| [NH+]#CCc1cc(CO)on1 | N | 798 |
| N#CCc1cc(C[OH2+])on1 | O | 741 |